## Computed deprotonation enthalpies (isolated molecules, 298.15 K, from a machine-learned potential, ±2 kJ/mol)

### CS(=O)(=O)c1nc(Cc2ccccc2)cs1

ion formed: atom, deprotonation enthalpy (kJ/mol)
- [CH2-]S(=O)(=O)c1nc(Cc2ccccc2)cs1: C, 1488.9

### CS(=O)(=O)c1nc(Cl)cs1

- [CH2-]S(=O)(=O)c1nc(Cl)cs1: C, 1467.5